## Conformers (computed, gas phase, atoms numbered as in the SMILES, hydrogens last, machine-learned potential, ±0.1 kcal/mol)

### F[C@@H]1CCN(Cc2ccccc2)C1

| conformer | shape | energy above the lowest (kcal/mol) |
| --- | --- | --- |
| 1 | C4-N5-C6-C7 64°; N5-C6-C7-C8 57° | 0.00 |
| 2 | C4-N5-C6-C7 175°; N5-C6-C7-C8 125° | 0.01 |
| 3 | C4-N5-C6-C7 -66°; N5-C6-C7-C8 125° | 0.06 |
| 4 | C4-N5-C6-C7 -175°; N5-C6-C7-C8 -125° | 0.12 |
| 5 | C4-N5-C6-C7 63°; N5-C6-C7-C8 90° | 1.24 |

### CCCC(=O)Cc1ccc([N+](=O)[O-])cc1

| conformer | shape | energy above the lowest (kcal/mol) |
| --- | --- | --- |
| 1 | C1-C2-C3-C4 68°; C2-C3-C4-O5 22°; C3-C4-C6-C7 80°; C4-C6-C7-C8 65°; C9-C10-N11-O12 1° | 0.00 |
| 2 | C1-C2-C3-C4 69°; C2-C3-C4-O5 19°; C3-C4-C6-C7 80°; C4-C6-C7-C8 -115°; C9-C10-N11-O12 -2° | 0.00 |
| 3 | C1-C2-C3-C4 -180°; C2-C3-C4-O5 9°; C3-C4-C6-C7 83°; C4-C6-C7-C8 64°; C9-C10-N11-O12 0° | 0.34 |
| 4 | C1-C2-C3-C4 71°; C2-C3-C4-O5 12°; C3-C4-C6-C7 -67°; C4-C6-C7-C8 110°; C9-C10-N11-O12 -180° | 0.66 |
| 5 | C1-C2-C3-C4 69°; C2-C3-C4-O5 12°; C3-C4-C6-C7 -178°; C4-C6-C7-C8 88°; C9-C10-N11-O12 0° | 1.00 |

### COC(=O)CCCCBr

| conformer | shape | energy above the lowest (kcal/mol) |
| --- | --- | --- |
| 1 | C1-O2-C3-O4 1°; O2-C3-C5-C6 -171°; C3-C5-C6-C7 69°; C5-C6-C7-C8 -179°; C6-C7-C8-Br9 -66° | 0.00 |
| 2 | C1-O2-C3-O4 0°; O2-C3-C5-C6 82°; C3-C5-C6-C7 56°; C5-C6-C7-C8 52°; C6-C7-C8-Br9 58° | 0.25 |
| 3 | C1-O2-C3-O4 2°; O2-C3-C5-C6 -165°; C3-C5-C6-C7 64°; C5-C6-C7-C8 53°; C6-C7-C8-Br9 58° | 0.30 |
| 4 | C1-O2-C3-O4 -1°; O2-C3-C5-C6 167°; C3-C5-C6-C7 -71°; C5-C6-C7-C8 180°; C6-C7-C8-Br9 178° | 0.51 |
| 5 | C1-O2-C3-O4 0°; O2-C3-C5-C6 -175°; C3-C5-C6-C7 -176°; C5-C6-C7-C8 -179°; C6-C7-C8-Br9 68° | 0.89 |

### COC(=O)c1cnsc1B(O)O

| conformer | shape | energy above the lowest (kcal/mol) |
| --- | --- | --- |
| 1 | C1-O2-C3-O4 0°; O2-C3-C5-C6 0°; S8-C9-B10-O11 180°; C9-B10-O11-H17 0°; C9-B10-O12-H18 180°; hydrogen bond O11-H···O4 1.74 Å | 0.00 |
| 2 | C1-O2-C3-O4 0°; O2-C3-C5-C6 179°; S8-C9-B10-O11 1°; C9-B10-O11-H17 -180°; C9-B10-O12-H18 0° | 3.92 |
| 3 | C1-O2-C3-O4 0°; O2-C3-C5-C6 4°; S8-C9-B10-O11 175°; C9-B10-O11-H17 2°; C9-B10-O12-H18 -2°; hydrogen bond O11-H···O4 1.74 Å | 4.57 |
| 4 | C1-O2-C3-O4 0°; O2-C3-C5-C6 0°; S8-C9-B10-O11 88°; C9-B10-O11-H17 178°; C9-B10-O12-H18 -177° | 10.58 |
| 5 | C1-O2-C3-O4 0°; O2-C3-C5-C6 179°; S8-C9-B10-O11 88°; C9-B10-O11-H17 -179°; C9-B10-O12-H18 179° | 11.59 |

18
COC(=O)c1cnsc1B(O)O conformer 1, 0.00 kcal/mol
C 0.6942 1.5239 2.7668
O 1.1241 0.9146 1.5409
C 0.1419 0.4285 0.7819
O -1.0266 0.4996 1.1101
C 0.6556 -0.1799 -0.4552
C 2.0371 -0.2341 -0.7805
N 2.3409 -0.8152 -1.9221
S 0.9541 -1.3174 -2.6434
C -0.1166 -0.7729 -1.4462
B -1.6662 -1.0078 -1.6309
O -2.5995 -0.6255 -0.7435
O -2.0124 -1.6452 -2.7842
H 0.0456 2.3695 2.5572
H 1.6035 1.8471 3.2585
H 0.1595 0.8017 3.3767
H 2.8267 0.1632 -0.1612
H -2.2001 -0.1835 0.0269
H -2.9617 -1.7666 -2.8519

18
COC(=O)c1cnsc1B(O)O conformer 2, 3.92 kcal/mol
C -1.1856 -2.4648 -0.8554
O -0.5145 -1.2900 -0.3694
C -1.0394 -0.1240 -0.8125
O -1.9906 -0.0929 -1.5495
C -0.3481 1.0824 -0.3196
C -0.8168 2.3510 -0.7534
N -0.1708 3.4004 -0.2925
S 1.0344 2.8850 0.6920
C 0.7377 1.2171 0.5374
B 1.6795 0.2389 1.3375
O 2.6316 0.8526 2.0916
O 1.5949 -1.1066 1.3144
H -2.2255 -2.4548 -0.5443
H -0.6571 -3.3022 -0.4146
H -1.1321 -2.5005 -1.9392
H -1.6538 2.4837 -1.4222
H 3.1831 0.2210 2.5580
H 0.8734 -1.3963 0.7417

18
COC(=O)c1cnsc1B(O)O conformer 3, 4.57 kcal/mol
C -2.1961 1.5634 1.8084
O -1.7806 0.9397 0.5839
C -0.5326 0.4705 0.5915
O 0.1897 0.5612 1.5629
C -0.1736 -0.1419 -0.7006
C -1.0470 -0.1308 -1.8218
N -0.5983 -0.7023 -2.9196
S 0.9083 -1.2774 -2.6182
C 1.0235 -0.7837 -0.9968
B 2.3411 -1.1038 -0.1613
O 2.5326 -0.6514 1.0840
O 3.3375 -1.8596 -0.7051
H -3.2264 1.8546 1.6451
H -1.5760 2.4314 2.0138
H -2.1171 0.8605 2.6323
H -2.0314 0.3116 -1.8239
H 1.7701 -0.1461 1.4109
H 3.1766 -2.1959 -1.5854

18
COC(=O)c1cnsc1B(O)O conformer 4, 10.58 kcal/mol
C 0.7402 2.9880 -0.7244
O 0.1618 1.7550 -1.1691
C 0.1693 0.7790 -0.2530
O 0.6214 0.9045 0.8621
C -0.4325 -0.4652 -0.7517
C -0.9837 -0.7075 -2.0365
N -1.4632 -1.9166 -2.2366
S -1.2563 -2.7986 -0.8590
C -0.5141 -1.5827 0.0528
B -0.0055 -1.6916 1.5406
O 1.2618 -2.1458 1.7237
O -0.9027 -1.4029 2.5190
H 0.1929 3.3720 0.1322
H 0.6612 3.6651 -1.5665
H 1.7797 2.8367 -0.4467
H -1.0310 0.0198 -2.8333
H 1.5592 -2.1698 2.6340
H -0.5585 -1.4393 3.4123

### C[C@@H](CB(O)O)N(c1nnnn1C)[P@@](C)CN

| conformer | shape | energy above the lowest (kcal/mol) |
| --- | --- | --- |
| 1 | C1-C2-C3-B4 -169°; C2-C3-B4-O5 104°; C3-B4-O5-H24 4°; C3-B4-O6-H25 0°; C1-C2-N7-C8 96°; hydrogen bond O6-H···N17 1.89 Å | 0.00 |
| 2 | C1-C2-C3-B4 -169°; C2-C3-B4-O5 -9°; C3-B4-O5-H24 -4°; C3-B4-O6-H25 180°; C1-C2-N7-C8 124°; hydrogen bond O5-H···N9 1.83 Å | 0.16 |
| 3 | C1-C2-C3-B4 63°; C2-C3-B4-O5 86°; C3-B4-O5-H24 -6°; C3-B4-O6-H25 -179°; C1-C2-N7-C8 -173°; hydrogen bond O5-H···N9 1.92 Å | 0.54 |
| 4 | C1-C2-C3-B4 59°; C2-C3-B4-O5 31°; C3-B4-O5-H24 3°; C3-B4-O6-H25 -177°; C1-C2-N7-C8 -171° | 3.46 |
| 5 | C1-C2-C3-B4 -174°; C2-C3-B4-O5 -133°; C3-B4-O5-H24 177°; C3-B4-O6-H25 -174°; C1-C2-N7-C8 147°; hydrogen bond N17-H···N9 2.13 Å | 3.63 |

### CC(=O)N/C(=C\C[C@@H]1CCCN1C(F)(F)F)c1cn[nH]c1

| conformer | shape | energy above the lowest (kcal/mol) |
| --- | --- | --- |
| 1 | C1-C2-N4-C5 179°; C2-N4-C5-C6 134°; C5-C6-C7-C8 90°; C6-C7-C8-C9 48°; C11-N12-C13-F14 -175°; hydrogen bond N4-H···N12 2.14 Å | 0.00 |
| 2 | C1-C2-N4-C5 -7°; C2-N4-C5-C6 -113°; C5-C6-C7-C8 99°; C6-C7-C8-C9 53°; C11-N12-C13-F14 64° | 2.43 |
| 3 | C1-C2-N4-C5 7°; C2-N4-C5-C6 116°; C5-C6-C7-C8 108°; C6-C7-C8-C9 -66°; C11-N12-C13-F14 67° | 2.85 |
| 4 | C1-C2-N4-C5 -170°; C2-N4-C5-C6 -57°; C5-C6-C7-C8 -127°; C6-C7-C8-C9 66°; C11-N12-C13-F14 -59° | 2.93 |
| 5 | C1-C2-N4-C5 -3°; C2-N4-C5-C6 61°; C5-C6-C7-C8 126°; C6-C7-C8-C9 -64°; C11-N12-C13-F14 179° | 3.68 |